Acidities, calculated (gas phase, 298.15 K, machine-learned potential, ±0.02 eV):

**CS(=O)(=O)CC(O)C(O)C#N**

ion formed,atom,deprotonation enthalpy (eV)
CS(=O)(=O)CC(O)C([O-])C#N,O,14.482
CS(=O)(=O)CC([O-])C(O)C#N,O,14.653
CS(=O)(=O)[CH-]C(O)C(O)C#N,C,15.080
[CH2-]S(=O)(=O)CC(O)C(O)C#N,C,15.150
CS(=O)(=O)CC(O)[C-](O)C#N,C,15.511

**CS(=O)(=O)CC(O)C(O)OC(F)(F)F**

ion formed,atom,deprotonation enthalpy (eV)
CS(=O)(=O)CC([O-])C(O)OC(F)(F)F,O,14.429
CS(=O)(=O)[CH-]C(O)C(O)OC(F)(F)F,C,15.068
[CH2-]S(=O)(=O)CC(O)C(O)OC(F)(F)F,C,15.130

**CS(=O)(=O)CC(O)CO**

ion formed,atom,deprotonation enthalpy (eV)
CS(=O)(=O)CC(O)C[O-],O,15.201
CS(=O)(=O)CC([O-])CO,O,15.276
CS(=O)(=O)[CH-]C(O)CO,C,15.407
[CH2-]S(=O)(=O)CC(O)CO,C,15.432